Computed acidities (gas phase, 298.15 K, ±0.5 kcal/mol):

CC(CC=O)N[N+](=O)[O-]:

| ion formed | atom | deprotonation enthalpy (kcal/mol) |
| --- | --- | --- |
| CC(CC=O)[N-][N+](=O)[O-] | N | 335.1 |
| CC([CH-]C=O)N[N+](=O)[O-] | C | 342.6 |

C=Cc1cc(O)n[nH]1:

| ion formed | atom | deprotonation enthalpy (kcal/mol) |
| --- | --- | --- |
| C=Cc1cc(O)n[n-]1 | N | 346.8 |
| C=Cc1cc([O-])n[nH]1 | O | 353.0 |

COc1nc(C(C)C)c[nH]1:

| ion formed | atom | deprotonation enthalpy (kcal/mol) |
| --- | --- | --- |
| COc1nc(C(C)C)c[n-]1 | N | 349.1 |

C#CCOC(=O)C(O)SC:

| ion formed | atom | deprotonation enthalpy (kcal/mol) |
| --- | --- | --- |
| C#CCOC(=O)[C-](O)SC | C | 360.1 |
| [C-]#CCOC(=O)C(O)SC | C | 364.0 |

O=Cc1nnc2ncc(C(=O)OB(O)O)c(S)c2n1:

| ion formed | atom | deprotonation enthalpy (kcal/mol) |
| --- | --- | --- |
| O=Cc1nnc2ncc(C(=O)OB(O)O)c([S-])c2n1 | S | 307.9 |

NNc1nc[nH]n1:

| ion formed | atom | deprotonation enthalpy (kcal/mol) |
| --- | --- | --- |
| NNc1nc[n-]n1 | N | 342.5 |
| [NH-]Nc1nc[nH]n1 | N | 389.6 |

CC(C)CCOO:

| ion formed | atom | deprotonation enthalpy (kcal/mol) |
| --- | --- | --- |
| CC(C)CCO[O-] | O | 368.2 |

C=CCCCC(=O)O:

| ion formed | atom | deprotonation enthalpy (kcal/mol) |
| --- | --- | --- |
| C=CCCCC(=O)[O-] | O | 344.0 |
| C=CCC[CH-]C(=O)O | C | 367.0 |

CNCC(C)=O:

| ion formed | atom | deprotonation enthalpy (kcal/mol) |
| --- | --- | --- |
| [CH2-]C(=O)CNC | C | 363.5 |
| CN[CH-]C(C)=O | C | 364.4 |
| C[N-]CC(C)=O | N | 382.1 |